Bonds broken and formed (calculated, isolated molecules, 298.15 K, bond dissociation enthalpies in kJ/mol, machine-learned potential, ±2 kJ/mol)

CC(C)(C)CN=CCF + O → OCF + C=NCC(C)(C)C: ΔH 35 kJ/mol
  broken: C-C in CC(C)(C)CN=CCF 376, O-H in O 496
  formed: C-O in OCF 432, C-H in C=NCC(C)(C)C 405